# Deprotonation enthalpies of CC(=O)CC(=O)OCOc1ccccc1, calculated (isolated molecules, 298.15 K, from a machine-learned potential, ±0.03 eV)

{"ion_formed": "CC(=O)[CH-]C(=O)OCOc1ccccc1", "atom": "C", "deprotonation_enthalpy_ev": 14.546}
{"ion_formed": "[CH2-]C(=O)CC(=O)OCOc1ccccc1", "atom": "C", "deprotonation_enthalpy_ev": 15.312}